## Bonds broken and formed, computed (gas phase, 298.15 K, bond dissociation enthalpies in kJ/mol, ±2 kJ/mol)

COCOC(=O)C(N)C(C)C + O (water) -> NO (hydroxylamine) + COCOC(=O)CC(C)C
Broken: N-C in COCOC(=O)C(N)C(C)C 338, O-H in O (water) 496
Formed: N-O in NO (hydroxylamine) 266, C-H in COCOC(=O)CC(C)C 393
ΔH = 834 - 659 = 175 kJ/mol